Dissociation curves, calculated (isolated molecules, molecules kept rigid in the shapes that they have in contact, zero with the same shapes far apart, ±0.4 kJ/mol):

COCC(=N)O and OC=O, N···H

distance (Å): interaction energy (kJ/mol)
- 1.37: -12
- 1.57: -40
- 1.77: -45
- 1.97: -42
- 2.17: -36
- 2.47: -27
- 2.77: -19
- 3.27: -11
- 3.77: -6
- 4.77: -2
- 5.77: -1
- 7.77: 0

OCC(O)O and c1cc[nH]c1, H···C

- 1.96: -17
- 2.16: -29
- 2.36: -32
- 2.56: -30
- 2.76: -27
- 3.06: -21
- 3.36: -16
- 3.86: -10
- 4.36: -7
- 5.36: -3
- 6.36: -1
- 8.36: -1

CNC(=O)NF and CF, N···F

- 2.52: -9
- 2.72: -23
- 2.92: -26
- 3.12: -24
- 3.32: -21
- 3.62: -16
- 3.92: -12
- 4.42: -8
- 4.92: -5
- 5.92: -3
- 6.92: -2
- 8.92: -1

N/N=C/Cl and Oc1ccccc1, N···H

- 1.52: -13
- 1.72: -31
- 1.92: -34
- 2.12: -32
- 2.32: -28
- 2.62: -21
- 2.92: -16
- 3.42: -10
- 3.92: -6
- 4.92: -3
- 5.92: -2
- 7.92: -1